Isomers of C6H9F2N, computed (gas phase, 298.15 K, from a machine-learned potential, ±0.19 kcal/mol)

isomer: enthalpy above the lowest of these (kcal/mol)
C=C(/C=C/CN)C(F)F: 0.0
C=C(/C=C\CN)C(F)F: 2.5